**Enthalpies of isomers (calculated, isolated molecules, 298.15 K)**

**C11H21O3PS (±1.1 kJ/mol)**

isomer: enthalpy above the lowest of these (kJ/mol)
CC(C)[C@@]1(S)C[C@@H](C(=O)O)C[C@]1(O)P(C)C: 0
CC(C)[C@@]1(S)C[C@@H](C(=O)O)C[C@@]1(O)P(C)C: 2
CC(C)[C@@]1(S)C[C@H](C(=O)O)C[C@@]1(O)P(C)C: 7
CC(C)[C@@]1(S)C[C@H](C(=O)O)C[C@]1(O)P(C)C: 15

**C15H24N2O (±3 kJ/mol)**

CC(=O)[C@@H](N)[C@@]12CCCC[C@]1(C#N)CCC[C@@H]2C: 0
C[C@@H](OCc1ncc[nH]1)[C@@H]1CC[C@H]2CC[C@H]2CC1: 98
C(=N\[C@@]12CCCC[C@@H]1N[C@H]1C[C@H]12)/[C@@H]1CCCOC1: 169

**C16H22N5PS (±1.4 kJ/mol)**

CP(C)c1cn[nH]c1CS[C@@H]1CC[C@@H]2Nc3ncncc3[C@@H]2C1: 0
CP(C)c1cn[nH]c1CS[C@@H]1CC[C@H]2Nc3ncncc3[C@H]2C1: 0
CP(C)c1cn[nH]c1CS[C@@H]1CC[C@H]2Nc3ncncc3[C@@H]2C1: 7
CP(C)c1cn[nH]c1CS[C@@H]1CC[C@@H]2Nc3ncncc3[C@H]2C1: 28

**C10H17NOS (±1 kJ/mol)**

C#C[C@@H]1CS[C@H](OC)[C@H](N(C)C)C1: 0
C#C[C@@H]1CS[C@@H](OC)[C@@H](N(C)C)C1: 3
C#C[C@@H]1CS[C@H](OC)[C@@H](N(C)C)C1: 4
C#C[C@@H]1CS[C@@H](OC)[C@H](N(C)C)C1: 9

**C6H13N (±0.7 kJ/mol)**

CC/C=C/CCN: 0
CC/C=C\CCN: 4

**C11H13NO (±2 kJ/mol)**

CC(C)c1cccc2cc(O)[nH]c12: 0
CC(C)c1ccc(-c2ccco2)[nH]1: 77

**C12H19N (±1 kJ/mol)**

C#C[C@@H]1C[C@@H](CC)NCC[C@@H]1C=C: 0
C#C[C@@H]1C[C@@H](CC)NCC[C@H]1C=C: 7
C#C[C@@H]1C[C@H](CC)NCC[C@@H]1C=C: 9
C#C[C@@H]1C[C@H](CC)NCC[C@H]1C=C: 9

**C8H10N2O2S (±1 kJ/mol)**

CS(=O)(=O)[N@@]1C[C@@H]1c1ccncc1: 0
CS(=O)(=O)[N@@]1C[C@H]1c1ccncc1: 20